## Bond lengths and angles (calculated, isolated molecules, atoms numbered as in the SMILES, hydrogens last)

### CC(C)(C)C/C(S)=N\O

bond	length (Å)
C1-C2	1.527
C2-C3	1.526
C2-C4	1.527
C2-C5	1.545
C5-C6	1.501
C6-S7	1.762
C6=N8	1.280
N8-O9	1.411

angle	value (degrees)
C1-C2-C3	109.4
C1-C2-C4	109.1
C1-C2-C5	111.2
C3-C2-C4	109.3
C3-C2-C5	110.9
C4-C2-C5	106.8
C2-C5-C6	116.1
C5-C6-S7	116.7
C5-C6-N8	126.7
S7-C6-N8	116.5
C6-N8-O9	111.5

### CP(C)[C@@H]1CC[C@@H]2CCC[C@@H]2N1

bond	length (Å)
C1-P2	1.837
P2-C3	1.840
P2-C4	1.854
C4-C5	1.526
C5-C6	1.526
C6-C7	1.524
C7-C8	1.538
C8-C9	1.546
C9-C10	1.540
C10-C11	1.522
C11-N12	1.463
N12-C4	1.458
C11-C7	1.528

angle	value (degrees)
C1-P2-C3	99.0
C1-P2-C4	101.2
C3-P2-C4	100.3
P2-C4-C5	110.0
P2-C4-N12	114.3
C5-C4-N12	108.5
C4-C5-C6	110.6
C5-C6-C7	111.9
C6-C7-C8	115.7
C6-C7-C11	112.9
C8-C7-C11	103.7
C7-C8-C9	105.9
C8-C9-C10	105.6
C9-C10-C11	104.4

### CP(C)[C@@H]1CC[C@H]2CCC[C@H]2N1

bond	length (Å)
C1-P2	1.839
P2-C3	1.839
P2-C4	1.880
C4-C5	1.527
C5-C6	1.527
C6-C7	1.526
C7-C8	1.539
C8-C9	1.546
C9-C10	1.540
C10-C11	1.522
C11-N12	1.462
N12-C4	1.459
C11-C7	1.530

angle	value (degrees)
C1-P2-C3	98.5
C1-P2-C4	97.8
C3-P2-C4	98.1
P2-C4-C5	111.7
P2-C4-N12	114.4
C5-C4-N12	108.2
C4-C5-C6	111.4
C5-C6-C7	112.0
C6-C7-C8	115.5
C6-C7-C11	113.0
C8-C7-C11	103.8
C7-C8-C9	106.0
C8-C9-C10	105.6
C9-C10-C11	104.5

### C=C[C@H]1CC[C@H](CCl)CC1

bond	length (Å)
C1=C2	1.332
C2-C3	1.496
C3-C4	1.531
C4-C5	1.524
C5-C6	1.524
C6-C7	1.515
C7-Cl8	1.790
C6-C9	1.528
C9-C10	1.524
C10-C3	1.531

angle	value (degrees)
C1-C2-C3	125.0
C2-C3-C4	111.1
C2-C3-C10	110.9
C4-C3-C10	109.8
C3-C4-C5	111.9
C4-C5-C6	111.5
C5-C6-C7	112.4
C5-C6-C9	110.1
C7-C6-C9	109.2
C6-C7-Cl8	112.3
C6-C9-C10	111.4
C9-C10-C3	111.8